Geometry and vibrations of Cc1ccc(C2=C[C@@H](C(N)=O)C2)cc1, C12H13NO (computed, isolated molecules, Å, at the energy minimum)

Vibrational wavenumbers, cm⁻¹: 25, 39, 41, 49, 104, 114, 222, 234, 247, 290, 328, 332, 410, 432, 449, 487, 529, 562, 593, 630, 649, 721, 753, 776, 810, 836, 850, 865, 919, 950, 965, 977, 985, 1008, 1026, 1038, 1064, 1075, 1089, 1120, 1129, 1200, 1201, 1208, 1242, 1258, 1299, 1322, 1328, 1347, 1375, 1418, 1441, 1480, 1496, 1500, 1548, 1613, 1616, 1653, 1670, 1764, 3039, 3058, 3104, 3106, 3116, 3129, 3170, 3171, 3186, 3188, 3192, 3599, 3739
Zero-point energy: 583.2 kJ/mol
Entropy at 298.15 K (vibrations below 60 cm^-1 counted as 60): 485.5 J/(mol K)
Rotational constants (GHz): 2.486, 0.277, 0.267

27
Cc1ccc(C2=C[C@@H](C(N)=O)C2)cc1 C12H13NO
C 2.4138 -1.2326 0.4747
O -3.6917 3.4801 1.5081
C -0.6754 2.0485 0.9477
H -0.4707 -0.9085 -2.0608
H 2.9459 -4.0932 -1.2200
H 3.2193 -1.3225 1.1919
N -3.7548 1.2444 1.1781
H 3.8277 -3.4784 0.1801
H 0.1335 2.7778 0.9566
C 0.4177 -0.0915 -0.2816
H 4.1765 -2.8541 -1.4279
C -1.9547 2.5236 0.1691
C 2.3391 -2.1312 -0.5869
H -2.1593 1.0473 -1.6779
H -4.5087 1.1451 1.8321
H 1.2052 -2.6890 -2.3219
C -3.2150 2.4808 1.0047
H -0.8680 1.7064 1.9646
C 1.2835 -1.9965 -1.4936
C 0.3384 -0.9945 -1.3474
C 3.3776 -3.2005 -0.7709
H 1.5412 0.4626 1.4593
H -3.2908 0.4288 0.8243
C -1.6617 1.3805 -0.7773
H -1.8698 3.5261 -0.2445
C 1.4676 -0.2256 0.6272
C -0.5664 0.9660 -0.1079